A relaxed molecule, computed positions (Å). Atoms in the order of the SMILES, hydrogens last

# C[S@](=O)[C@@H]1CCCC1=O

C1: at (-1.74, -1.98, -0.87)
S2: at (-0.53, -1.66, 0.41)
O3: at (-1.24, -0.94, 1.50)
C4: at (0.49, -0.44, -0.49)
C5: at (1.64, 0.01, 0.40)
C6: at (1.07, 1.19, 1.20)
C7: at (0.14, 1.90, 0.22)
C8: at (-0.31, 0.83, -0.76)
O9: at (-1.14, 0.96, -1.62)
H10: at (-1.24, -2.41, -1.74)
H11: at (-2.25, -1.06, -1.13)
H12: at (-2.44, -2.70, -0.44)
H13: at (0.78, -0.93, -1.42)
H14: at (2.47, 0.35, -0.23)
H15: at (2.02, -0.79, 1.04)
H16: at (0.49, 0.81, 2.04)
H17: at (1.85, 1.84, 1.59)
H18: at (-0.73, 2.37, 0.67)
H19: at (0.67, 2.66, -0.36)